Electron affinities of radicals (calculated, isolated molecules, 298.15 K, machine-learned potential, ±0.02 eV)

radical: anion | electron affinity (eV)
[NH]C1COC(C=O)C1: [NH-]C1COC(C=O)C1 | 1.389
NC1CO[C](C=O)C1: NC1CO[C-](C=O)C1 | 1.230
FC1CC[N]CC1: FC1CC[N-]CC1 | 1.069